Computed geometry (gas phase, Å, at the energy minimum)

50
C16H26O5S3
O -1.665 -0.750 -2.498
H -0.481 -3.169 0.300
C -0.825 1.156 0.288
H 1.249 1.433 -0.371
H 1.532 -2.029 -4.011
H -1.116 1.003 2.935
H 3.715 -1.270 -2.956
C 0.429 -1.922 -2.177
H -1.016 1.351 -0.765
H -2.379 -3.028 -5.306
O 2.751 0.061 1.679
H 2.830 0.115 -1.154
H 0.264 -4.635 0.971
C 1.632 -1.380 -0.206
C -1.915 1.622 2.518
O -1.136 -2.500 -3.809
C -1.459 2.228 1.190
S 1.917 -3.061 0.422
S -0.589 4.553 2.562
H 1.849 2.918 1.385
H 0.511 -2.999 -1.998
H -3.210 -2.409 -3.851
C -1.187 3.559 3.948
H 0.943 2.002 2.578
C -0.915 -1.634 -2.809
H 1.419 -0.408 -3.314
H 3.076 -2.733 -2.220
C 2.894 -1.667 -2.359
H -2.741 0.940 2.307
S 1.424 -0.249 1.229
H -0.216 3.790 0.402
H 3.758 -1.179 -0.416
C 1.568 -1.465 -3.079
H -2.719 2.148 4.440
C -2.363 -2.283 -4.520
H -1.220 0.166 0.501
O 0.444 -1.229 -0.937
H -3.157 3.272 3.154
H -0.367 2.969 4.362
C -2.344 2.658 3.549
C 0.919 2.384 1.557
C 0.273 -3.548 0.987
C 2.868 -0.967 -1.004
H -1.487 4.285 4.703
O 0.485 -0.828 2.149
H 0.082 -3.174 1.985
H -2.383 -1.280 -4.937
H -2.316 2.698 0.705
C 0.700 1.236 0.549
C -0.323 3.248 1.345
SMILES: COC(=O)[C@H]1CCC[C@@](SC)(S(=O)(=O)[C@H]2C[C@H]3CCCS[C@H]3C2)O1